## Enthalpies of homolysis, computed (isolated molecules, 298.15 K, from a machine-learned potential, ±0.5 kcal/mol)

### CCOc1cocn1

bond	radicals formed	enthalpy of homolysis (kcal/mol)
C-C	methyl radical ([CH3]) + [CH2]Oc1cocn1	89.4
C-O	ethyl radical ([CH2]C) + [O]c1cocn1	62.5
C-O	CC[O] + [c]1cocn1	107.5
C-H	[CH2]COc1cocn1 + hydrogen atom ([H])	103.1
C-H	C[CH]Oc1cocn1 + hydrogen atom ([H])	97.0
C-H	CCOc1[c]ocn1 + hydrogen atom ([H])	122.4
C-H	CCOc1co[c]n1 + hydrogen atom ([H])	118.8

### 2-(4-fluorophenyl)furan (Fc1ccc(-c2ccco2)cc1)

bond	radicals formed	enthalpy of homolysis (kcal/mol)
C-F	fluorine atom ([F]) + [c]1ccc(-c2ccco2)cc1	126.7
C-C	Fc1cc[c]cc1 + [c]1ccco1	128.3
C-H	Fc1[c]cc(-c2ccco2)cc1 + hydrogen atom ([H])	115.3
C-H	Fc1c[c]c(-c2ccco2)cc1 + hydrogen atom ([H])	114.1
C-H	Fc1ccc(-c2[c]cco2)cc1 + hydrogen atom ([H])	119.6
C-H	Fc1ccc(-c2c[c]co2)cc1 + hydrogen atom ([H])	120.0
C-H	Fc1ccc(-c2cc[c]o2)cc1 + hydrogen atom ([H])	120.1

### N#Cc1cccc(C(=O)OCO)c1

bond	radicals formed	enthalpy of homolysis (kcal/mol)
C-C	[C]#N + O=C(OCO)c1c[c]ccc1	132.8
C-C	N#Cc1c[c]ccc1 + O=[C]OCO	108.2
C-O	N#Cc1cccc([C]=O)c1 + [O]CO	100.2
C-O	N#Cc1cccc(C([O])=O)c1 + [CH2]O	94.2
C-O	[CH2]OC(=O)c1cccc(C#N)c1 + hydroxyl radical ([OH])	100.5
C-H	N#Cc1[c]ccc(C(=O)OCO)c1 + hydrogen atom ([H])	114.8
C-H	N#Cc1c[c]cc(C(=O)OCO)c1 + hydrogen atom ([H])	113.8
C-H	N#Cc1cc[c]c(C(=O)OCO)c1 + hydrogen atom ([H])	114.5
C-H	N#Cc1cccc(C(=O)O[CH]O)c1 + hydrogen atom ([H])	98.2
O-H	N#Cc1cccc(C(=O)OC[O])c1 + hydrogen atom ([H])	107.6
C-H	N#Cc1[c]c(C(=O)OCO)ccc1 + hydrogen atom ([H])	115.8

### 2-methylsulfinylthiophene (CS(=O)c1cccs1)

bond	radicals formed	enthalpy of homolysis (kcal/mol)
C-S	methyl radical ([CH3]) + O=[S]c1cccs1	50.9
C-S	C[S]=O + [c]1cccs1	68.6
C-H	[CH2]S(=O)c1cccs1 + hydrogen atom ([H])	102.9
C-H	CS(=O)c1[c]ccs1 + hydrogen atom ([H])	116.1
C-H	CS(=O)c1c[c]cs1 + hydrogen atom ([H])	115.5
C-H	CS(=O)c1cc[c]s1 + hydrogen atom ([H])	117.2

### CS(=O)(=O)c1ccc(CO)o1

bond	radicals formed	enthalpy of homolysis (kcal/mol)
C-S	methyl radical ([CH3]) + O=[S](=O)c1ccc(CO)o1	73.2
C-S	C[S](=O)=O + OCc1cc[c]o1	86.4
C-C	CS(=O)(=O)c1cc[c]o1 + [CH2]O	108.3
C-O	[CH2]c1ccc(S(C)(=O)=O)o1 + hydroxyl radical ([OH])	77.5
C-H	[CH2]S(=O)(=O)c1ccc(CO)o1 + hydrogen atom ([H])	104.1
C-H	CS(=O)(=O)c1[c]cc(CO)o1 + hydrogen atom ([H])	121.6
C-H	CS(=O)(=O)c1c[c]c(CO)o1 + hydrogen atom ([H])	120.5
C-H	CS(=O)(=O)c1ccc([CH]O)o1 + hydrogen atom ([H])	80.2
O-H	CS(=O)(=O)c1ccc(C[O])o1 + hydrogen atom ([H])	106.7

### CS(=O)(=O)c1ccc2ccc(C(N)=O)cc2n1

bond	radicals formed	enthalpy of homolysis (kcal/mol)
C-S	methyl radical ([CH3]) + NC(=O)c1ccc2ccc([S](=O)=O)nc2c1	72.9
C-S	C[S](=O)=O + NC(=O)c1ccc2cc[c]nc2c1	75.4
C-C	CS(=O)(=O)c1ccc2cc[c]cc2n1 + N[C]=O	100.7
C-N	CS(=O)(=O)c1ccc2ccc([C]=O)cc2n1 + amino radical ([NH2])	99.0
C-H	[CH2]S(=O)(=O)c1ccc2ccc(C(N)=O)cc2n1 + hydrogen atom ([H])	104.8
C-H	CS(=O)(=O)c1[c]cc2ccc(C(N)=O)cc2n1 + hydrogen atom ([H])	116.1
C-H	CS(=O)(=O)c1c[c]c2ccc(C(N)=O)cc2n1 + hydrogen atom ([H])	113.0
C-H	CS(=O)(=O)c1ccc2[c]cc(C(N)=O)cc2n1 + hydrogen atom ([H])	113.4
C-H	CS(=O)(=O)c1ccc2c[c]c(C(N)=O)cc2n1 + hydrogen atom ([H])	112.4
N-H	CS(=O)(=O)c1ccc2ccc(C([NH])=O)cc2n1 + hydrogen atom ([H])	111.2
C-H	CS(=O)(=O)c1ccc2ccc(C(N)=O)[c]c2n1 + hydrogen atom ([H])	113.3